**Computed isomers (isolated molecules, 298.15 K)**

C8H10OS (±0.8 kJ/mol)

isomer: ΔH relative to the lowest isomer listed (kJ/mol)
S[C@H]1CC[C@H]1c1ccco1: 4
S[C@H]1CC[C@@H]1c1ccco1: 0

C8H7BrO3 (±0.9 kJ/mol)

O=C(/C=C/[C@H](O)Br)c1ccco1: 6
O=C(/C=C\[C@H](O)Br)c1ccco1: 0

C6H8F3N (±1.9 kJ/mol)

C[C@H](C#N)CCC(F)(F)F: 0
CN(C)[C@H]1C=C1C(F)(F)F: 305
C=CCN/C=C/C(F)(F)F: 124
C[C@H](CC#N)CC(F)(F)F: 0
C=C(/C=C/CN)C(F)(F)F: 118

C7H12O2 (±1.7 kJ/mol)

CO[C@H]1CCCCC1=O: 94
C[C@H]1C[C@H](O)CCC1=O: 36
COC1CCC(=O)CC1: 86
CC(C)[C@H]1CCC(=O)O1: 0
C[C@H]1CCC(=O)[C@@H](O)C1: 28

C3H4N2O3S (±0.8 kJ/mol)

O=C1N[C@H]([N+](=O)[O-])[C@H]1S: 4
O=C1N[C@H]([N+](=O)[O-])[C@@H]1S: 0

C4H7FOS (±1.4 kJ/mol)

CC(=S)OCCF: 4
FCSC[C@H]1CO1: 101
O/C(=C\S)CCF: 0
O[C@H](S)/C=C/CF: 37

C6H12O3 (±1.7 kJ/mol)

COC(=O)[C@H](C)CCO: 52
COC(=O)C[C@H](C)CO: 49
COC[C@H](C)C(=O)OC: 96
CCC[C@H](O)OC(C)=O: 0

C14H16O (±1 kJ/mol)

CC(=O)C/C=C\c1cccc(C2CC2)c1: 6
CC(=O)C/C=C/c1cccc(C2CC2)c1: 0